# Calculated bond dissociation enthalpy by substituent (isolated molecules, 298.15 K, ±0.02 eV)

substituent	molecule	product	bond dissociation enthalpy (eV)
cyclobutyl	O=C=C(CC1CCC1)C(=O)O	O=C=[C]C(=O)O + [CH2]C1CCC1	4.264
4-methoxyphenyl	COc1ccc(CC(=C=O)C(=O)O)cc1	[CH2]c1ccc(OC)cc1 + O=C=[C]C(=O)O	3.735
carboxy	O=C=C(CC(=O)O)C(=O)O	O=C=[C]C(=O)O + [CH2]C(=O)O	4.043
H	CC(=C=O)C(=O)O	[CH3] + O=C=[C]C(=O)O	4.275
oxiranyl	O=C=C(CC1CO1)C(=O)O	O=C=[C]C(=O)O + [CH2]C1CO1	4.212
isopropyl	CC(C)CC(=C=O)C(=O)O	[CH2]C(C)C + O=C=[C]C(=O)O	4.313

substituent	molecule	product	bond dissociation enthalpy (eV)
isopropenyl	C=C(C)C(O)C(=O)Cc1ccc(Cl)cc1	C=C(C)[CH]C(=O)Cc1ccc(Cl)cc1 + [OH]	3.496
cyanomethyl	N#CCC(O)C(=O)Cc1ccc(Cl)cc1	N#CC[CH]C(=O)Cc1ccc(Cl)cc1 + [OH]	3.915
methoxycarbonyl	COC(=O)C(O)C(=O)Cc1ccc(Cl)cc1	COC(=O)[CH]C(=O)Cc1ccc(Cl)cc1 + [OH]	3.826
bromo	O=C(Cc1ccc(Cl)cc1)C(O)Br	O=C([CH]Br)Cc1ccc(Cl)cc1 + [OH]	3.965
H	O=C(CO)Cc1ccc(Cl)cc1	[CH2]C(=O)Cc1ccc(Cl)cc1 + [OH]	3.892
silyl	O=C(Cc1ccc(Cl)cc1)C(O)[SiH3]	O=C([CH][SiH3])Cc1ccc(Cl)cc1 + [OH]	3.753

substituent	molecule	product	bond dissociation enthalpy (eV)
H	OCCF	[O]CCF + [H]	4.650
methyl	CC(O)CF	CC([O])CF + [H]	4.698
cyclobutyl	OC(CF)C1CCC1	[O]C(CF)C1CCC1 + [H]	4.666
methoxymethyl	COCC(O)CF	COCC([O])CF + [H]	4.651
methoxy	COC(O)CF	COC([O])CF + [H]	4.660
mercapto	OC(S)CF	[O]C(S)CF + [H]	4.550
cyano	N#CC(O)CF	N#CC([O])CF + [H]	4.760